A distorted molecule, calculated positions (bohr) and forces (hartree/bohr, ±0.00018). Atoms in the order of the SMILES, hydrogens last

O=C(/C=C\[C@H](O)CCl)Oc1ccccc1

Energy above the relaxed shape: 0.0158 hartree

26
positions, forces
O 0.225 1.050 0.621 -0.0021 0.0193 0.0078
C 0.866 -0.991 -0.046 -0.0027 -0.0437 -0.0183
C 3.145 -2.483 0.660 0.0100 0.0569 0.0167
C 5.109 -1.371 1.855 0.0074 -0.0245 0.0051
C 5.334 1.267 2.825 -0.0336 0.0153 -0.0117
O 7.877 1.750 3.134 0.0222 0.0207 0.0100
C 3.875 1.546 5.325 0.0188 -0.0238 0.0023
Cl 4.251 4.579 6.584 0.0017 0.0149 0.0032
O -0.516 -2.491 -1.699 -0.0165 0.0142 0.0019
C -2.864 -1.435 -2.572 0.0237 -0.0176 0.0463
C -5.022 -1.698 -1.073 0.0319 -0.0130 0.0050
C -7.229 -0.698 -1.959 -0.0343 -0.0054 0.0320
C -7.247 0.521 -4.250 -0.0215 0.0109 -0.0236
C -5.090 0.757 -5.704 -0.0067 0.0138 -0.0109
C -2.827 -0.152 -4.750 0.0182 0.0093 -0.0524
H 3.308 -4.330 0.040 -0.0019 -0.0327 -0.0105
H 6.791 -2.558 2.310 -0.0147 0.0107 -0.0060
H 4.427 2.596 1.442 0.0082 -0.0091 0.0103
H 8.055 3.438 3.890 -0.0024 -0.0178 -0.0079
H 1.899 1.204 5.052 -0.0082 -0.0021 -0.0010
H 4.717 0.231 6.722 -0.0083 0.0059 -0.0079
H -4.752 -2.711 0.697 -0.0085 0.0038 -0.0032
H -8.985 -0.869 -0.753 0.0223 0.0033 -0.0196
H -9.025 1.243 -5.015 0.0062 -0.0017 0.0048
H -5.207 1.724 -7.554 0.0036 -0.0081 0.0149
H -1.080 -0.035 -5.899 -0.0126 0.0005 0.0126

Bond to hydrogen, length, relaxed length, force on H away from its neighbour:
C3–H16 1.955 2.040 0.0341
C4–H17 2.108 2.048 -0.0190
C5–H18 2.122 2.063 -0.0159
O6–H19 1.858 1.819 -0.0196
C7–H20 2.024 2.049 0.0085
C7–H21 2.095 2.052 -0.0123
C11–H22 2.057 2.041 -0.0057
C12–H23 2.137 2.042 -0.0296
C13–H24 2.066 2.040 -0.0077
C14–H25 2.091 2.043 -0.0171
C15–H26 2.094 2.040 -0.0174